Calculated vibrations (gas phase, harmonic)

C=C[C@H](c1ccccc1)[C@]1(OC)C[C@](SC)(C(C)C)OCN1, C18H27NO2S:

Harmonic vibrations (cm^-1): 16, 43, 48, 57, 60, 71, 89, 102, 110, 134, 168, 180, 187, 208, 217, 227, 236, 246, 249, 268, 287, 299, 309, 338, 344, 374, 393, 407, 411, 443, 449, 474, 509, 526, 541, 612, 623, 627, 636, 676, 708, 726, 743, 766, 782, 810, 840, 854, 867, 893, 923, 930, 938, 946, 967, 973, 976, 984, 986, 1003, 1005, 1017, 1022, 1022, 1053, 1055, 1075, 1096, 1099, 1111, 1145, 1153, 1167, 1174, 1183, 1186, 1197, 1205, 1206, 1223, 1232, 1242, 1290, 1302, 1322, 1331, 1337, 1344, 1345, 1351, 1370, 1378, 1384, 1400, 1419, 1420, 1462, 1465, 1477, 1480, 1488, 1496, 1496, 1497, 1500, 1501, 1510, 1511, 1514, 1522, 1534, 1632, 1653, 1684, 3028, 3033, 3037, 3041, 3060, 3061, 3061, 3071, 3096, 3098, 3107, 3126, 3129, 3130, 3137, 3139, 3140, 3141, 3143, 3157, 3174, 3180, 3189, 3196, 3207, 3235, 3544
Zero-point energy: 265.5 kcal/mol
Entropy at 298.15 K (vibrations below 60 cm^-1 counted as 60): 665.0 J/(mol K)
Rotational constants (GHz): 0.378, 0.196, 0.185

O=C(N[C@H]1CCCN1)[C@H]1Cc2cnoc2CS1, C11H15N3O2S:

Harmonic vibrations (cm^-1): 17, 37, 52, 80, 92, 108, 143, 209, 236, 245, 257, 307, 330, 362, 370, 438, 463, 492, 546, 594, 625, 646, 665, 689, 714, 747, 750, 781, 796, 837, 884, 893, 897, 910, 913, 919, 926, 950, 955, 990, 1000, 1022, 1048, 1081, 1133, 1150, 1159, 1174, 1197, 1214, 1218, 1228, 1235, 1243, 1248, 1253, 1281, 1300, 1304, 1312, 1336, 1348, 1380, 1392, 1432, 1459, 1472, 1480, 1494, 1512, 1521, 1535, 1543, 1690, 1718, 2986, 3047, 3058, 3066, 3068, 3076, 3096, 3099, 3105, 3115, 3116, 3135, 3244, 3555, 3590
Zero-point energy: 164.9 kcal/mol
Entropy at 298.15 K (vibrations below 60 cm^-1 counted as 60): 514.6 J/(mol K)
Rotational constants (GHz): 0.635, 0.347, 0.312

C[C@H]1C[C@H](F)[C@@H](Br)C[C@@H]1O, C7H12BrFO:

Harmonic vibrations (cm^-1): 76, 102, 162, 180, 219, 247, 278, 284, 306, 347, 370, 414, 465, 509, 548, 685, 767, 789, 855, 904, 946, 973, 986, 1020, 1071, 1095, 1103, 1133, 1144, 1176, 1190, 1211, 1238, 1295, 1308, 1333, 1351, 1361, 1383, 1397, 1401, 1409, 1415, 1451, 1478, 1484, 1502, 1514, 3000, 3032, 3040, 3042, 3049, 3090, 3093, 3096, 3104, 3127, 3141, 3844
Zero-point energy: 116.6 kcal/mol
Entropy at 298.15 K (vibrations below 60 cm^-1 counted as 60): 421.1 J/(mol K)
Rotational constants (GHz): 1.259, 0.647, 0.556